# Proton affinities (calculated, isolated molecules, 298.15 K, ±0.5 kcal/mol)

## ON=CCl

ion formed: atom, proton affinity (kcal/mol)
O[NH+]=CCl: N, 189.1

## O=CC1CCC(C2CC2)C1

[OH+]=CC1CCC(C2CC2)C1: O, 199.0

## O=S(=O)(c1cccnc1)C1Cc2ocnc21

O=S(=O)(c1ccc[nH+]c1)C1Cc2ocnc21: N, 218.6
O=S(=O)(c1cccnc1)C1Cc2oc[nH+]c21: N, 210.7
O=S(=[OH+])(c1cccnc1)C1Cc2ocnc21: O, 194.8

## c1cc2c[nH]cc2cn1

c1cc2c[nH]cc2c[nH+]1: N, 236.4

## [SiH3]C1CC1C=CS

[SiH3]C1CC1C=C[SH2+]: S, 190.0

## NCOC(=O)C(N)C1CC1

NCOC(=O)C([NH3+])C1CC1: N, 224.7
NC(C(=O)OC[NH3+])C1CC1: N, 213.9